Computed proton affinities (gas phase, 298.15 K, ±0.5 kcal/mol)

O=C1CCC(C2CC2)CC1S

ion formed	atom	proton affinity (kcal/mol)
[OH+]=C1CCC(C2CC2)CC1S	O	199.5
O=C1CCC(C2CC2)CC1[SH2+]	S	195.1

O=C1CCC(C2CC2)CC1[N+](=O)[O-]

ion formed	atom	proton affinity (kcal/mol)
O=[N+]([O-])C1CC(C2CC2)CCC1=[OH+]	O	198.7

O=C1CCC(C2CC2)CC1c1ccccc1

ion formed	atom	proton affinity (kcal/mol)
[OH+]=C1CCC(C2CC2)CC1c1ccccc1	O	208.5

O=C1CCC(CO)CC1

ion formed	atom	proton affinity (kcal/mol)
OCC1CCC(=[OH+])CC1	O	204.7
O=C1CCC(C[OH2+])CC1	O	183.8

O=C1CCC(CO)CC1Br

ion formed	atom	proton affinity (kcal/mol)
OCC1CCC(=[OH+])C(Br)C1	O	202.6
O=C1CCC(C[OH2+])CC1Br	O	189.2

O=C1CCC(CO)CC1C(F)(F)F

ion formed	atom	proton affinity (kcal/mol)
OCC1CCC(=[OH+])C(C(F)(F)F)C1	O	197.2
O=C1CCC(C[OH2+])CC1C(F)(F)F	O	179.3

O=C1CCC(CO)CC1CO

ion formed	atom	proton affinity (kcal/mol)
OCC1CCC(=[OH+])C(CO)C1	O	211.8
O=C1CCC(C[OH2+])CC1CO	O	206.4

O=C1CCC(CO)CC1Cc1ccccc1

ion formed	atom	proton affinity (kcal/mol)
OCC1CCC(=[OH+])C(Cc2ccccc2)C1	O	207.4
O=C1CCC(C[OH2+])CC1Cc1ccccc1	O	196.0

O=C1CCC(CO)CC1Cl

ion formed	atom	proton affinity (kcal/mol)
OCC1CCC(=[OH+])C(Cl)C1	O	202.6
O=C1CCC(C[OH2+])CC1Cl	O	190.0

O=C1CCC(CO)CC1O

ion formed	atom	proton affinity (kcal/mol)
OCC1CCC(=[OH+])C(O)C1	O	204.4
O=C1CCC(CO)CC1[OH2+]	O	204.1

O=C1CCC(CO)CC1S

ion formed	atom	proton affinity (kcal/mol)
OCC1CCC(=[OH+])C(S)C1	O	208.0
O=C1CCC(C[OH2+])CC1S	O	199.2
O=C1CCC(CO)CC1[SH2+]	S	195.8

O=C1CCC(CO)CC1[N+](=O)[O-]

ion formed	atom	proton affinity (kcal/mol)
O=[N+]([O-])C1CC(CO)CCC1=[OH+]	O	202.5